Calculated conformers (gas phase, atoms numbered as in the SMILES, hydrogens last, machine-learned potential, ±0.4 kJ/mol):

CO[C@H]1CC[C@@H](F)CC1:

conformer: shape, relative energy (kJ/mol)
- 1: C1-O2-C3-C4 170°; O2 on C3 axial; F7 on C6 equatorial, 0.00
- 2: C1-O2-C3-C4 73°; O2 on C3 equatorial; F7 on C6 axial, 0.79
- 3: C1-O2-C3-C4 -64°; O2 on C3 equatorial; F7 on C6 axial, 8.28
- 4: C1-O2-C3-C4 65°, 22.10
- 5: C1-O2-C3-C4 -66°; O2 on C3 axial; F7 on C6 equatorial, 27.35

CO[C@H]1CC[C@@H](OC(C)=O)CC1:

- 1: C1-O2-C3-C4 166°; C5-C6-O7-C8 -157°; C6-O7-C8-C9 -179°; O2 on C3 axial; O7 on C6 equatorial, 0.00
- 2: C1-O2-C3-C4 68°; C5-C6-O7-C8 64°; C6-O7-C8-C9 180°; O2 on C3 axial; O7 on C6 equatorial, 13.71
- 3: C1-O2-C3-C4 65°; C5-C6-O7-C8 -80°; C6-O7-C8-C9 -178°, 22.74
- 4: C1-O2-C3-C4 81°; C5-C6-O7-C8 -158°; C6-O7-C8-C9 180°, 22.77
- 5: C1-O2-C3-C4 157°; C5-C6-O7-C8 -160°; C6-O7-C8-C9 -179°, 23.08

CO[C@H]1CC[C@H](OC(C)=O)CC1:

- 1: C1-O2-C3-C4 74°; C5-C6-O7-C8 82°; C6-O7-C8-C9 -179°; O2 on C3 equatorial; O7 on C6 equatorial, 0.00
- 2: C1-O2-C3-C4 74°; C5-C6-O7-C8 157°; C6-O7-C8-C9 179°; O2 on C3 equatorial; O7 on C6 equatorial, 0.26
- 3: C1-O2-C3-C4 -66°; C5-C6-O7-C8 157°; C6-O7-C8-C9 179°; O2 on C3 equatorial; O7 on C6 equatorial, 8.89
- 4: C1-O2-C3-C4 80°; C5-C6-O7-C8 163°; C6-O7-C8-C9 179°, 21.41
- 5: C1-O2-C3-C4 66°; C5-C6-O7-C8 76°; C6-O7-C8-C9 179°, 21.55

CO[C@H]1CC[C@@H](OC)CC1:

- 1: C1-O2-C3-C4 167°; C5-C6-O7-C8 -70°; O2 on C3 equatorial; O7 on C6 axial, 0.00
- 2: C1-O2-C3-C4 71°; C5-C6-O7-C8 -69°; O2 on C3 equatorial; O7 on C6 axial, 0.25
- 3: C1-O2-C3-C4 -69°; C5-C6-O7-C8 -69°; O2 on C3 equatorial; O7 on C6 axial, 7.41
- 4: C1-O2-C3-C4 174°; C5-C6-O7-C8 -64°, 20.42
- 5: C1-O2-C3-C4 79°; C5-C6-O7-C8 -160°, 21.11